## Calculated geometry (gas phase, Å, at the energy minimum)

52
C18H28F2N2O2
H 4.107 -0.426 1.479
H 1.039 -1.971 -1.060
H -1.769 3.061 1.342
H -0.317 3.983 1.710
H -0.755 3.618 0.036
C 0.177 -1.318 -0.940
H -2.713 -1.993 -5.068
C 0.260 1.085 -1.293
H 1.849 3.171 1.669
H -0.714 -1.945 -0.978
H -0.240 -1.065 1.213
C 0.151 1.971 1.144
C -2.606 -1.213 -4.315
H 0.896 0.688 2.742
C 2.440 -3.760 2.120
C 0.105 -0.234 -2.041
C 4.275 -2.438 2.225
H 1.988 -4.725 2.313
H 0.902 -0.363 -2.779
C 2.270 -1.526 1.297
C 0.149 1.466 2.594
H 0.401 2.296 3.256
H -3.389 -1.342 -3.569
N 3.718 -3.632 2.467
C -2.642 0.531 1.292
H 5.314 -2.333 2.508
H -1.111 -2.259 -3.170
H -0.198 1.917 -1.821
O -1.138 -0.238 -2.731
F -3.953 0.312 0.973
C -1.848 0.636 0.001
H -0.809 1.070 2.921
H -0.449 -1.194 -4.415
H 2.312 1.698 0.820
F -2.251 -0.559 2.009
N -2.473 1.672 -0.821
C 1.668 -2.758 1.536
H -2.252 1.467 -1.788
H -2.612 1.398 1.943
C -1.245 -1.293 -3.669
H 0.640 -2.961 1.282
O 1.666 -0.449 0.750
H -2.740 -0.246 -4.795
C -0.293 0.850 0.129
C 3.611 -1.370 1.651
H -1.994 -0.350 -0.452
H -3.479 1.575 -0.752
C -0.736 3.222 1.049
H 1.326 1.287 -1.213
C 0.282 -0.567 0.400
C 1.573 2.491 0.862
H 1.612 3.063 -0.065

Structure: CCO[C@@H]1C[C@@H](Oc2ccncc2)[C@@]([C@H](N)C(F)F)(C(C)(C)C)C1

47
C16H23N5O2S
H 0.005 4.964 -2.306
O 0.711 -0.950 1.166
H 4.147 -3.460 0.157
N -1.813 -0.620 0.218
H -2.667 0.733 1.554
H 0.419 6.259 -1.174
H -0.457 4.276 0.045
H -1.885 2.367 -1.786
O 0.923 3.000 -0.823
H -0.897 -0.355 -2.195
H 1.694 5.261 -1.888
H 4.111 -4.493 2.432
C -1.873 -1.906 -0.234
C -2.036 1.324 -2.063
C 3.396 -3.735 2.149
C 1.619 -2.449 2.714
C 0.880 2.008 0.186
H 0.843 -1.201 -0.882
C -2.306 -4.283 -0.561
H -2.962 0.964 -1.599
C -0.542 1.520 0.512
H 1.232 4.571 0.471
H -2.159 1.291 -3.143
C -2.472 -0.331 1.475
H -1.886 -0.656 2.341
N -1.307 -2.335 -1.334
N 2.535 -2.218 0.520
S -2.737 -3.142 0.656
C 1.633 0.766 -0.314
C 0.673 -0.405 -0.167
H -1.300 2.272 0.305
H 1.341 2.420 1.090
C 1.646 -1.875 1.428
C 3.414 -3.165 0.894
C -1.554 -3.676 -1.511
H -1.153 -4.166 -2.384
H -0.583 1.276 1.571
N -0.869 0.533 -1.710
C -0.719 0.237 -0.306
H -2.632 -5.307 -0.511
C 0.565 4.282 -0.351
C 0.677 5.253 -1.501
N 2.488 -3.373 3.074
H 0.870 -2.136 3.430
H -3.437 -0.838 1.495
H 2.559 0.583 0.226
H 1.867 0.915 -1.365

Structure: CCO[C@@H]1C[C@@H](Oc2cnccn2)[C@@](NC)(N(C)c2nccs2)C1

47
C16H23N5O2S
H -0.601 3.103 -1.568
H -4.418 0.334 1.779
C -0.010 0.718 -0.179
C -0.620 -0.626 0.274
H -0.587 2.709 0.552
C 2.013 0.993 1.287
N -0.486 1.003 -1.508
C -2.160 1.191 0.795
H -5.688 1.566 3.535
H 3.591 -4.714 -0.727
H 1.002 2.472 -1.986
C 0.776 -3.403 -1.634
H -4.557 2.048 1.370
C -0.708 1.659 0.807
H -2.734 1.724 0.032
H 1.548 0.316 2.006
H 3.076 0.776 1.291
H 5.180 -0.445 -2.858
O -2.711 1.465 2.069
H -0.151 0.266 -2.115
S 4.033 0.508 -0.900
C -4.121 1.343 2.087
N 1.821 -4.203 -1.682
H -4.301 2.634 3.791
N 1.468 0.783 -0.043
C 2.292 0.303 -1.020
C -0.075 2.286 -2.060
N 1.908 -0.287 -2.123
H 1.871 2.021 1.617
C 2.991 -0.603 -2.912
C 4.210 -0.266 -2.430
C -4.602 1.633 3.487
H -2.535 -0.907 1.264
H 2.819 -1.113 -3.847
H -2.625 -0.540 -0.466
H 3.274 -3.067 1.122
H -0.351 2.304 -3.112
C 2.723 -4.072 -0.692
H -0.338 1.512 1.820
H -4.179 0.918 4.190
N 1.486 -2.338 0.382
H 0.030 -3.472 -2.414
O -0.473 -1.679 -0.675
H -0.150 -0.924 1.210
C -2.100 -0.316 0.459
C 0.621 -2.457 -0.601
C 2.549 -3.160 0.325

Structure: CCO[C@@H]1C[C@@H](Oc2cnccn2)[C@](NC)(N(C)c2nccs2)C1

29
C8H16O3S2
H 1.638 2.647 -2.110
O -0.228 -2.093 -0.322
C 2.392 2.387 -1.373
H 2.763 1.376 -1.511
H -0.015 -4.199 -1.879
H -1.989 -3.063 0.166
H 1.100 -0.046 -0.941
O 1.282 3.935 0.379
H -2.438 1.308 0.881
H -0.366 1.930 -0.547
H -1.347 -0.427 -0.761
C -1.296 -2.968 -0.673
H 0.207 1.478 2.415
H -0.653 2.850 1.707
H 3.214 3.097 -1.413
C 0.254 1.541 0.267
C -0.637 -0.799 -0.008
C -0.696 -4.302 -1.036
C 0.602 0.077 0.022
H -0.143 -4.709 -0.192
H 1.273 -0.284 0.802
H -1.847 -2.538 -1.517
C -1.756 1.006 1.679
H -2.256 1.194 2.627
C -0.452 1.783 1.601
S -1.503 -0.782 1.606
S 1.718 2.573 0.252
H -1.483 -5.004 -1.307
O 2.662 2.032 1.187

Structure: CCO[C@@H]1C[C@H](S(C)(=O)=O)CCS1

28
C8H14F3NOS
C 1.972 1.665 1.099
S -0.819 2.365 2.592
H 0.416 -0.710 -3.705
H -0.108 -2.371 -4.012
F 2.022 2.989 0.934
C -0.420 -1.705 -1.997
C -0.859 -0.599 0.050
H -1.309 -1.559 0.328
H 0.546 -2.058 -1.623
H 0.824 1.239 -0.557
H -0.820 2.584 0.288
H -2.393 0.899 -0.155
F 3.044 1.149 0.468
O -0.789 -0.494 -1.359
C 0.712 1.081 0.519
H -1.305 -1.078 -3.846
N 0.426 -0.816 2.089
C -0.645 1.708 0.909
C -0.349 -1.450 -3.482
C 0.528 -0.428 0.685
H -0.631 1.191 3.206
F 2.156 1.417 2.402
H 0.235 -1.808 2.155
H -2.191 0.298 1.490
C -1.662 0.585 0.586
H -1.166 -2.474 -1.768
H 1.293 -0.645 2.579
H 1.294 -0.974 0.127

Structure: CCO[C@@H]1C[C@@H](S)[C@@H](C(F)(F)F)[C@H]1N

28
C8H14F3NOS
H -2.508 -1.257 -1.093
H 2.354 0.122 -0.669
C 1.348 -1.244 0.671
F 3.214 1.976 0.945
H -3.781 1.440 -1.762
H -0.220 -2.137 -0.584
S 2.312 -2.611 -0.034
C -0.086 -1.293 0.092
H 3.461 -2.363 0.604
H -2.069 -0.240 -2.473
H 0.098 -0.001 -1.643
H 0.485 1.931 2.009
C 0.605 1.018 0.175
C 2.913 0.704 1.247
C -0.279 0.058 -0.613
H -4.524 -0.141 -2.042
F 4.055 0.003 1.168
H 1.314 -1.359 1.750
F 2.542 0.687 2.532
H -4.216 0.413 -0.391
C 1.868 0.161 0.309
H -0.811 -1.376 0.899
N -0.025 1.248 1.467
C -2.464 -0.224 -1.450
O -1.600 0.539 -0.625
C -3.831 0.412 -1.409
H -0.959 1.604 1.313
H 0.804 1.930 -0.395

Structure: CCO[C@@H]1C[C@@H](S)[C@H](C(F)(F)F)[C@@H]1N